Acidities of c1cnc2[nH]nnc2n1 (calculated, gas phase, 298.15 K, ±2 kJ/mol)

{"ion_formed": "c1cnc2[n-]nnc2n1", "atom": "N", "deprotonation_enthalpy_kj_per_mol": 1369.7}